Calculated geometry and vibrations (isolated molecules, Å, at the energy minimum):

**CN(C)[C@@H]1CCC[C@@H](/C=C\C=O)N1, C10H18N2O**

31
CN(C)[C@@H]1CCC[C@@H](/C=C\C=O)N1 C10H18N2O
H -1.4297 -3.9819 -0.1381
C -1.9050 3.8590 0.4556
H -0.5860 -0.7635 -1.0864
O -2.6991 4.7760 0.4203
H 1.6317 -1.7965 -1.1330
H -0.6476 -3.3690 2.0939
H -1.2982 0.1428 1.0457
C 1.5900 1.4597 0.0187
N -0.6714 -2.1309 0.4233
H 1.4320 0.5417 -1.9338
H 1.8797 2.4328 -0.3797
C -0.7347 2.0067 -0.7463
H -1.3834 3.6202 1.3949
H -2.1651 3.2919 -1.6062
H 2.9843 0.3178 -1.1614
C 0.0029 -2.6455 1.6045
C -0.8381 -3.1749 -0.5682
H -0.0093 2.1387 1.2550
C -1.6068 3.0276 -0.7168
H -1.3714 -2.7836 -1.4336
C -0.0660 -0.9290 -0.1305
C 0.1060 1.4875 0.3907
H 0.1147 -3.6046 -0.9109
N -0.3100 0.1484 0.8218
H 2.1591 1.2938 0.9355
H 0.1991 -1.8289 2.2939
H 1.9625 -1.2169 0.5030
H 0.9509 -3.1488 1.3692
C 1.4299 -0.9929 -0.4231
C 1.9112 0.3458 -0.9709
H -0.6323 1.4764 -1.6869

Frequencies (harmonic, cm-1): 14, 66, 104, 119, 126, 170, 186, 220, 254, 268, 279, 304, 328, 381, 412, 434, 444, 492, 512, 553, 602, 695, 790, 810, 819, 867, 897, 903, 942, 992, 1004, 1009, 1029, 1070, 1072, 1082, 1096, 1114, 1126, 1139, 1167, 1189, 1197, 1234, 1247, 1254, 1302, 1317, 1330, 1344, 1358, 1374, 1388, 1397, 1413, 1421, 1438, 1450, 1465, 1478, 1487, 1490, 1492, 1507, 1511, 1513, 1527, 1668, 1738, 2942, 2954, 2963, 2968, 3031, 3041, 3043, 3071, 3080, 3082, 3090, 3093, 3098, 3118, 3142, 3150, 3180, 3514
Zero-point energy: 723.7 kJ/mol
Entropy at 298.15 K (vibrations below 60 cm^-1 counted as 60): 479.2 J/(mol K)
Rotational constants (GHz): 1.390, 0.392, 0.348

**CN(C)[C@@H]1CCC[C@H](/C=C/C=O)N1, C10H18N2O**

31
CN(C)[C@@H]1CCC[C@H](/C=C/C=O)N1 C10H18N2O
H -0.6368 1.6667 0.5263
O 3.5598 -0.5428 -4.8334
H 3.2459 -1.9209 -3.3968
C 1.9205 -0.2090 -3.1561
H -0.6665 2.7789 2.4369
C 0.3698 -0.3434 2.9995
C -2.1688 -0.2873 -0.5797
H -1.5656 1.5148 3.3026
H 1.4587 0.5266 0.1910
C 0.2178 -0.0789 -1.3155
C 2.9859 -0.9446 -3.8454
H 0.8562 -1.0888 2.3760
H 0.0303 0.9189 -1.7441
H -0.8620 -1.9159 -1.1113
C -1.6970 -0.1553 0.8640
H -0.5697 -0.7615 3.3869
C -1.0684 -0.8943 -1.4404
H 1.0137 -0.1223 3.8498
H -1.3676 -0.9338 -2.4883
C -0.5628 1.8570 3.0073
H 1.6426 0.7560 -3.5617
H -2.4264 0.7019 -0.9697
C 1.3277 -0.7267 -2.0747
C -0.4088 0.6612 0.9171
H -0.0075 2.0784 3.9175
H -2.4629 0.3238 1.4761
N 0.1722 0.8767 2.2327
H 1.6507 -1.6948 -1.7009
H -3.0723 -0.8949 -0.6355
N 0.5969 0.0014 0.0931
H -1.5057 -1.1473 1.2767

Frequencies (harmonic, cm-1): 36, 56, 104, 114, 146, 158, 197, 212, 251, 265, 275, 282, 321, 348, 397, 434, 465, 466, 520, 554, 598, 621, 816, 833, 859, 872, 889, 942, 953, 984, 1004, 1025, 1064, 1072, 1080, 1103, 1125, 1133, 1142, 1156, 1175, 1182, 1195, 1224, 1250, 1255, 1296, 1312, 1324, 1335, 1346, 1363, 1372, 1383, 1405, 1412, 1425, 1440, 1464, 1476, 1484, 1488, 1492, 1501, 1510, 1513, 1527, 1694, 1752, 2925, 2926, 2935, 2954, 2963, 3024, 3036, 3044, 3072, 3080, 3082, 3092, 3098, 3119, 3137, 3141, 3179, 3504
Zero-point energy: 722.4 kJ/mol
Entropy at 298.15 K (vibrations below 60 cm^-1 counted as 60): 482.1 J/(mol K)
Rotational constants (GHz): 1.567, 0.331, 0.296

**O=C(C[C@@H]1CC[C@H](C(F)F)S1)c1nnsn1, C8H9F2N3OS2**

25
O=C(C[C@@H]1CC[C@H](C(F)F)S1)c1nnsn1 C8H9F2N3OS2
H -0.0686 2.5365 1.8391
F 2.5132 0.6341 3.6880
O -1.0391 1.1248 -2.3641
C -0.7613 0.3716 0.3090
H 1.6538 2.1801 1.9107
C 0.5536 1.1395 0.3315
C -0.9549 -0.0619 -2.1587
H 0.5695 1.8974 -0.4494
C -0.9514 -1.0243 -3.3130
H -0.0078 -1.3571 -0.7524
N -0.8706 -2.3717 -3.0936
H 1.3783 0.4453 0.1477
C 0.3695 0.6368 2.7307
H -1.5901 1.0726 0.2154
N -1.0261 -0.6205 -4.5692
H -0.0306 1.0316 3.6633
C 1.5954 -0.1730 3.0843
S -0.8742 -0.4385 1.9468
C 0.6727 1.7459 1.7225
H 2.0720 -0.6491 2.2282
H -1.7389 -1.3142 -0.6512
F 1.2738 -1.1360 3.9823
N -0.8837 -3.0355 -4.2048
C -0.8610 -0.6758 -0.7841
S -0.9936 -1.9585 -5.4590

Frequencies (harmonic, cm-1): 20, 28, 38, 64, 89, 93, 155, 166, 179, 224, 232, 303, 319, 389, 410, 437, 472, 511, 522, 565, 576, 603, 623, 675, 725, 779, 804, 836, 858, 885, 908, 950, 960, 978, 1019, 1063, 1086, 1088, 1110, 1132, 1147, 1174, 1209, 1216, 1218, 1270, 1274, 1305, 1312, 1331, 1362, 1369, 1378, 1405, 1436, 1444, 1468, 1495, 1503, 1772, 3032, 3041, 3062, 3073, 3088, 3092, 3106, 3113, 3120
Zero-point energy: 464.7 kJ/mol
Entropy at 298.15 K (vibrations below 60 cm^-1 counted as 60): 522.3 J/(mol K)
Rotational constants (GHz): 1.153, 0.154, 0.148

**CC(=O)O[C@@](N)(O)Cc1ccc(C#N)cc1, C11H12N2O3**

28
CC(=O)O[C@@](N)(O)Cc1ccc(C#N)cc1 C11H12N2O3
H -0.8844 1.7771 -0.9667
C 2.4611 0.3947 0.7736
H 3.2602 -1.7219 -1.7573
H -0.6962 0.8253 -2.4422
H 0.6671 1.5532 0.8844
O -3.0256 0.2931 -1.3473
C -2.1495 0.7626 1.2850
C 1.4488 -0.5711 -1.6311
H -0.8008 -1.8943 -1.0819
H -2.6425 -0.3825 3.0043
C 2.6846 -1.0134 -1.1800
H 1.0584 -0.9373 -2.5710
N -1.6173 -1.4494 -1.4763
H -2.3219 1.3415 3.3205
C 4.4648 -0.9898 0.5039
C -0.6565 0.7866 -1.3552
H 2.8658 0.7722 1.7012
C -2.0193 0.4718 2.7488
C -1.7916 -0.1550 -0.9392
O -1.7721 -0.2823 0.5446
C 1.2265 0.8246 0.3120
C 3.1908 -0.5337 0.0286
O -2.5476 1.8135 0.8269
H -2.4332 -2.0100 -1.2712
H -0.9885 0.2064 2.9760
C 0.6996 0.3427 -0.8876
H -3.1719 1.1358 -0.8951
N 5.4911 -1.3606 0.8920

Frequencies (harmonic, cm-1): 25, 50, 62, 65, 95, 119, 141, 162, 212, 265, 277, 285, 315, 364, 403, 412, 419, 449, 493, 529, 548, 551, 584, 609, 627, 656, 669, 719, 763, 783, 831, 844, 862, 869, 902, 960, 979, 988, 997, 1036, 1042, 1073, 1076, 1128, 1198, 1200, 1219, 1237, 1238, 1304, 1313, 1321, 1349, 1406, 1415, 1444, 1470, 1479, 1486, 1492, 1548, 1611, 1654, 1661, 1759, 2281, 3064, 3080, 3138, 3140, 3178, 3182, 3188, 3208, 3210, 3526, 3619, 3712
Zero-point energy: 577.6 kJ/mol
Entropy at 298.15 K (vibrations below 60 cm^-1 counted as 60): 519.5 J/(mol K)
Rotational constants (GHz): 1.036, 0.300, 0.259

**C=C(/C=C/c1ccc([N+](=O)[O-])cc1)CO, C11H11NO3**

26
C=C(/C=C/c1ccc([N+](=O)[O-])cc1)CO C11H11NO3
C -2.2141 -0.8455 1.9334
C 0.7041 1.3307 -1.4007
C 1.8476 1.4702 -2.1726
C 2.8881 0.5781 -1.9750
H 1.9439 2.2494 -2.9116
C -3.1828 0.3043 1.8788
H 1.6168 -1.3478 0.4686
N 4.1052 0.7165 -2.7795
H -1.3549 1.0280 0.1791
H -0.3141 -1.6307 1.2772
C -0.6488 0.2208 0.3285
C 0.5891 0.3140 -0.4455
O 5.0123 -0.0777 -2.5761
H -4.1375 -0.3145 0.3040
H -3.9726 0.1439 2.6159
H -2.6762 1.2361 2.1283
H -0.1192 2.0180 -1.5391
C 2.8173 -0.4401 -1.0338
H -3.3835 -1.9671 3.2939
H 3.6552 -1.1069 -0.9072
O 4.1402 1.6169 -3.6055
C -0.9818 -0.7850 1.1559
O -3.7331 0.5092 0.5839
C 1.6678 -0.5648 -0.2736
C -2.4787 -1.9121 2.7050
H -1.7903 -2.7440 2.7677

Frequencies (harmonic, cm-1): 16, 44, 54, 73, 112, 140, 170, 174, 237, 260, 303, 317, 358, 405, 416, 467, 494, 511, 536, 628, 644, 681, 697, 720, 768, 838, 844, 853, 874, 893, 896, 931, 981, 989, 994, 995, 1005, 1032, 1074, 1123, 1134, 1202, 1208, 1236, 1291, 1325, 1348, 1358, 1360, 1365, 1385, 1422, 1441, 1460, 1517, 1535, 1581, 1642, 1646, 1657, 1687, 3036, 3096, 3145, 3155, 3179, 3190, 3203, 3236, 3236, 3237, 3838
Zero-point energy: 531.7 kJ/mol
Entropy at 298.15 K (vibrations below 60 cm^-1 counted as 60): 497.1 J/(mol K)
Rotational constants (GHz): 1.972, 0.214, 0.195

**C#C/C=C/S[C@@H](C=C)CCl, C8H9ClS**

19
C#C/C=C/S[C@@H](C=C)CCl C8H9ClS
H 0.8923 0.9254 2.1281
H -1.2391 -2.0751 -2.1856
C -3.0061 -3.1956 0.3226
H -1.1187 -0.1693 0.2266
C 0.3743 2.0293 0.3960
C -1.4473 -1.7093 -1.1881
H -3.6321 -3.8000 0.9303
S -0.0126 0.4935 -1.8346
H 2.5355 -0.3265 -0.9698
H 1.6860 1.9760 -1.2745
H -0.2775 2.3301 2.3661
C 0.3242 1.7362 1.6942
Cl 3.4726 0.9576 0.7527
H -0.2022 2.8624 0.0129
C 1.1409 1.2717 -0.6429
H 1.6212 -0.4817 0.5363
C -2.2929 -2.5011 -0.3620
C 2.1075 0.2200 -0.1365
C -0.9260 -0.5437 -0.7719

Frequencies (harmonic, cm-1): 37, 62, 86, 119, 122, 158, 188, 223, 269, 294, 310, 400, 437, 489, 527, 613, 631, 660, 743, 795, 821, 849, 866, 943, 965, 989, 1016, 1021, 1034, 1143, 1201, 1224, 1246, 1301, 1314, 1334, 1374, 1456, 1496, 1620, 1689, 2155, 3064, 3096, 3156, 3162, 3167, 3170, 3173, 3246, 3463
Zero-point energy: 376.3 kJ/mol
Entropy at 298.15 K (vibrations below 60 cm^-1 counted as 60): 455.3 J/(mol K)
Rotational constants (GHz): 1.549, 0.446, 0.429